Calculated geometry (isolated molecules, Å, at the energy minimum):

19
C4H8F3O3P
F -1.79 -2.18 0.67
H -2.30 0.37 1.10
H -1.77 1.85 1.93
C 0.29 -1.65 -0.31
H 2.07 2.35 0.52
O -0.30 -0.70 -1.17
C -1.77 1.32 0.99
F -1.21 -3.32 -1.06
H 1.13 -2.14 -0.80
H 1.77 2.88 -1.15
H 0.63 -1.20 0.63
C 2.18 2.08 -0.53
F -0.20 -3.63 0.82
H 3.23 1.95 -0.77
C -0.74 -2.70 0.03
O -0.41 1.08 0.63
H -2.27 1.92 0.23
P -0.08 0.88 -0.95
O 1.53 0.84 -0.80
SMILES: COP(OC)OCC(F)(F)F